Computed reaction thermochemistry (gas phase, 298.15 K, ±4 kJ/mol)

{"reaction": "CC(C)c1cccc(NC(=O)CC(N)=O)c1 + methane (C) ⇌ ethane (CC) + CCc1cccc(NC(=O)CC(N)=O)c1", "type": "exchange of groups with methane", "reaction_enthalpy_kj_per_mol": 16.8, "delta_g_kj_per_mol": 11.7}
{"reaction": "CC(C)c1cccc(NC(=O)CC(N)=O)c1 + nitric acid (O[N+](=O)[O-]) ⇌ CC(C)c1cc(NC(=O)CC(N)=O)cc([N+](=O)[O-])c1 + water (O)", "type": "nitration of the aromatic ring with nitric acid", "reaction_enthalpy_kj_per_mol": -130.4, "delta_g_kj_per_mol": -123.8}
{"reaction": "CC(C)c1cccc(NC(=O)CC(N)=O)c1 + chlorine (ClCl) ⇌ CC(C)(Cl)c1cccc(NC(=O)CC(N)=O)c1 + hydrogen chloride (Cl)", "type": "chlorination of a saturated carbon", "reaction_enthalpy_kj_per_mol": -130.6, "delta_g_kj_per_mol": -124.6}
{"reaction": "CC(C)c1cccc(NC(=O)CC(N)=O)c1 + chlorine (ClCl) ⇌ CC(C)c1cccc(NC(=O)C(Cl)C(N)=O)c1 + hydrogen chloride (Cl)", "type": "chlorination of a saturated carbon", "reaction_enthalpy_kj_per_mol": -101.1, "delta_g_kj_per_mol": -96.1}